**Heats of reaction (computed, isolated molecules, 298.15 K, ±3 kJ/mol)**

| reaction | ΔH (kJ/mol) | ΔG (kJ/mol) |
| --- | --- | --- |
| COC(=O)CN=CCCO + ClCl → COC(=O)CN=CCC(O)Cl + Cl | -144.3 | -139.3 |
| COC(=O)CN=CCCO → COC(=O)CN=CCC=O + [H][H] | 87.7 | 48.2 |
| C[N+](C)([O-])CC[SiH3] + ClCl → C[N+](C)([O-])CC([SiH3])Cl + Cl | -117.0 | -114.0 |
| C[N+](C)([O-])CC[SiH3] + ClCl → C[N+]([O-])(CCl)CC[SiH3] + Cl | -113.2 | -112.8 |
| C#CCC1C(=O)NC(=O)C1Cl + [H][H] → C=CCC1C(=O)NC(=O)C1Cl | -170.8 | -133.8 |
| C#CCC1C(=O)NC(=O)C1Cl + C → C#CC + CC1C(=O)NC(=O)C1Cl | 8.0 | 1.9 |
| O=C(NC[N+](=O)[O-])c1cccc(Cl)c1 + C → Cc1cccc(Cl)c1 + O=CNC[N+](=O)[O-] | 35.4 | 20.4 |
| O=C(NC[N+](=O)[O-])c1cccc(Cl)c1 + O[N+](=O)[O-] → O=C(NC[N+](=O)[O-])c1cccc(Cl)c1[N+](=O)[O-] + O | -87.4 | -80.7 |
| C=CC(CO)CC(C=C)OC + C=CC=C → C=CC(CC(CO)C1CC=CCC1)OC | -158.6 | -96.4 |
| C=CC(CO)CC(C=C)OC → C=CC(=C)CC(C=C)OC + O | 18.2 | -32.4 |
| ON1C=CC=CC1 + O → OC1CC=CCN1O | -52.3 | -3.2 |
| ON1C=CC=CC1 + [H][H] → ON1C=CCCC1 | -113.1 | -75.9 |
| OC(Nc1ccccc1)c1ccccc1 + O[N+](=O)[O-] → O=[N+]([O-])c1ccc(C(O)Nc2ccccc2)cc1 + O | -128.7 | -121.8 |
| OC(Nc1ccccc1)c1ccccc1 + O[N+](=O)[O-] → O=[N+]([O-])c1cccc(C(O)Nc2ccccc2)c1 + O | -128.5 | -121.4 |
| OCc1cccc(Cl)c1 + O[N+](=O)[O-] → O=[N+]([O-])c1ccc(Cl)cc1CO + O | -120.3 | -111.1 |
| OCc1cccc(Cl)c1 + ClCl → OCc1cccc(Cl)c1Cl + Cl | -115.2 | -110.9 |
| C=CC=CC(=O)C(=O)OC + BrBr → C=CC(Br)C(Br)C(=O)C(=O)OC | -81.9 | -33.2 |
| C=CC=CC(=O)C(=O)OC + Br → C=CC(Br)CC(=O)C(=O)OC | -42.8 | 2.5 |
| C=CC1COC(Cl)C1 + Cl → CC(Cl)C1COC(Cl)C1 | -72.3 | -25.0 |
| C=CC1COC(Cl)C1 + C → C=C + CC1COC(Cl)C1 | 21.4 | 17.8 |